Electron affinities of radicals, calculated (isolated molecules, 298.15 K, machine-learned potential, ±0.6 kcal/mol)

radical: anion; electron affinity (kcal/mol)
C=Cc1ccc2cc(C[NH])oc2c1: C=Cc1ccc2cc(C[NH-])oc2c1; 29.2